Computed proton affinities (gas phase, 298.15 K, ±0.02 eV)

**CCC(N)CBr**

| ion formed | atom | proton affinity (eV) |
| --- | --- | --- |
| CCC([NH3+])CBr | N | 9.490 |

**CCC(N)CC#N**

| ion formed | atom | proton affinity (eV) |
| --- | --- | --- |
| CCC([NH3+])CC#N | N | 9.240 |
| CCC(N)CC#[NH+] | N | 8.492 |

**CCC(N)CC(C)(C)C**

| ion formed | atom | proton affinity (eV) |
| --- | --- | --- |
| CCC([NH3+])CC(C)(C)C | N | 9.824 |

**CCC(N)CC(C)C**

| ion formed | atom | proton affinity (eV) |
| --- | --- | --- |
| CCC([NH3+])CC(C)C | N | 9.750 |